Distorted molecules, calculated positions (Å), relaxed positions (Å), forces (kJ/mol/Å, ±0.9) and work on the way back, half of force times distance (kJ/mol). Atoms in the order of the SMILES, hydrogens last

FCc1ccc(C2CCC2)[nH]1

atom x y z x0 y0 z0 Fx Fy Fz work
F1 -3.258 0.305 -2.672 -3.258 0.305 -2.672 1.7 -0.3 -0.3 0.0
C2 -2.009 -0.078 -3.176 -2.009 -0.078 -3.176 -3.3 -2.1 -0.3 0.0
C3 -1.085 -0.445 -2.087 -1.085 -0.445 -2.087 -1.7 3.4 -1.0 0.0
C4 -0.509 -1.651 -1.773 -0.509 -1.651 -1.773 2.0 -3.7 1.3 0.0
C5 0.319 -1.448 -0.636 0.319 -1.448 -0.636 -1.2 1.4 0.1 0.0
C6 0.221 -0.121 -0.280 0.221 -0.121 -0.280 -1.2 2.4 -16.4 0.0
C7 0.819 0.637 0.845 0.819 0.637 0.845 -47.6 -36.9 -158.2 0.0
C8 1.856 -0.067 1.744 1.856 -0.067 1.744 90.0 -7.5 -204.3 0.0
C9 1.287 0.806 2.759 1.271 0.700 2.948 -41.6 -391.0 793.0 96.0
C10 -0.020 0.902 2.128 -0.020 0.902 2.128 -115.4 99.6 -162.1 0.0
N11 -0.622 0.478 -1.180 -0.622 0.478 -1.180 -0.3 -1.6 0.2 0.0
H12 -2.163 -0.932 -3.832 -2.163 -0.932 -3.832 0.2 0.9 0.3 0.0
H13 -1.647 0.768 -3.760 -1.647 0.768 -3.760 0.5 1.1 0.0 0.0
H14 -0.661 -2.572 -2.310 -0.661 -2.572 -2.310 -0.4 0.2 0.0 0.0
H15 0.923 -2.186 -0.138 0.923 -2.186 -0.138 0.5 -0.7 -0.2 0.0
H16 1.232 1.585 0.487 1.232 1.585 0.487 -0.5 -2.6 2.5 0.0
H17 2.909 0.063 1.501 2.909 0.063 1.501 -1.9 -6.1 -14.4 0.0
H18 1.634 -1.131 1.819 1.634 -1.131 1.819 -11.5 15.3 32.8 0.0
H19 1.193 0.175 3.896 1.193 0.175 3.896 32.0 164.3 -257.2 0.0
H20 1.792 1.645 3.106 1.792 1.645 3.106 82.8 170.9 -27.0 0.0
H21 -0.724 0.086 2.288 -0.724 0.086 2.288 27.6 -5.7 24.4 0.0
H22 -0.542 1.853 2.208 -0.542 1.853 2.208 -10.0 -1.2 -12.8 0.0
H23 -0.931 1.431 -1.127 -0.931 1.431 -1.127 -0.8 -0.1 -0.2 0.0

Sum of the work: 96.0 kJ/mol. Energy above the relaxed shape: 108.6 kJ/mol

C#CC[C@H](CC=C)C(=O)O

atom x y z x0 y0 z0 Fx Fy Fz work
C1 1.325 -1.710 -2.288 1.340 -1.696 -2.322 440.2 -90.6 -699.1 14.6
C2 0.697 -1.607 -1.337 0.669 -1.548 -1.331 -497.4 76.5 644.6 11.2
C3 -0.196 -1.421 -0.162 -0.154 -1.352 -0.140 314.7 208.2 204.0 16.0
C4 -0.962 -0.033 -0.185 -0.968 -0.049 -0.219 -22.4 -277.2 48.3 1.5
C5 -0.074 1.119 -0.356 -0.089 1.195 -0.378 -49.1 333.1 -100.5 14.1
C6 0.892 1.373 0.709 0.913 1.362 0.725 322.5 -15.9 180.4 4.9
C7 2.278 1.267 0.585 2.227 1.220 0.555 -490.4 55.1 158.2 8.8
C8 -1.869 0.110 1.068 -1.893 0.083 0.969 -3.4 -292.9 -279.9 17.9
O9 -2.046 1.102 1.667 -2.048 1.074 1.634 -40.8 107.6 132.1 -3.6
O10 -2.618 -1.099 1.260 -2.583 -1.054 1.204 537.9 32.4 -458.2 23.0
H11 1.861 -1.858 -3.231 1.933 -1.839 -3.191 -45.6 20.8 108.5 0.7
H12 -0.854 -2.214 0.033 -0.826 -2.199 -0.022 -81.1 -104.7 -11.6 -1.6
H13 0.542 -1.367 0.792 0.495 -1.322 0.738 -154.0 -21.4 -190.5 8.3
H14 -1.605 -0.164 -1.049 -1.623 -0.124 -1.091 -46.7 40.0 -1.6 1.3
H15 -0.752 2.040 -0.428 -0.740 2.068 -0.416 66.6 -96.2 24.8 -0.8
H16 0.458 1.189 -1.303 0.431 1.118 -1.333 -9.6 -73.8 -22.4 3.1
H17 0.509 1.603 1.711 0.520 1.602 1.705 0.8 -2.1 -42.8 0.1
H18 2.595 0.976 -0.326 2.644 0.975 -0.414 152.0 -76.9 -268.1 15.6
H19 2.913 1.373 1.413 2.917 1.349 1.376 69.5 25.6 73.7 -1.5
H20 -3.168 -0.837 1.874 -3.163 -0.865 1.953 -463.8 152.3 500.2 16.5

Sum of the work: 149.8 kJ/mol. Energy above the relaxed shape: 149.8 kJ/mol

CN(CO)C(=O)CCCl

atom x y z x0 y0 z0 Fx Fy Fz work
C1 0.377 1.921 -0.168 0.385 1.926 -0.124 44.8 66.5 276.1 6.4
N2 -0.193 0.757 -0.733 -0.198 0.732 -0.708 -39.8 -154.3 83.8 3.1
C3 -0.311 0.671 -2.143 -0.326 0.676 -2.153 -10.3 25.5 -107.9 0.7
O4 0.813 0.106 -2.797 0.783 0.086 -2.777 -63.5 -215.4 91.1 4.0
C5 -0.266 -0.455 -0.075 -0.228 -0.473 -0.079 117.6 94.5 28.0 1.3
O6 -0.434 -1.489 -0.679 -0.438 -1.507 -0.706 -48.9 -78.6 -74.7 1.8
C7 0.004 -0.494 1.407 -0.004 -0.502 1.419 -113.1 10.8 65.2 0.8
C8 -0.194 -1.882 1.969 -0.235 -1.899 1.953 -209.1 8.5 -15.7 4.3
Cl9 0.007 -1.929 3.726 0.036 -1.922 3.719 28.9 10.5 17.8 0.4
H10 -0.119 2.801 -0.510 -0.119 2.801 -0.528 -29.8 54.2 -45.6 0.4
H11 0.262 1.955 0.968 0.251 1.929 0.952 -8.5 -26.7 -146.7 1.6
H12 1.447 2.030 -0.306 1.451 2.001 -0.348 22.7 -12.8 -44.2 1.2
H13 -0.399 1.681 -2.508 -0.396 1.695 -2.522 -3.8 27.6 -23.1 0.3
H14 -1.220 0.122 -2.393 -1.239 0.131 -2.386 11.2 -4.1 5.2 -0.1
H15 0.714 -0.875 -2.555 0.736 -0.850 -2.557 47.4 191.5 -61.1 3.0
H16 -0.666 0.208 1.923 -0.671 0.204 1.915 14.1 -17.4 -6.0 0.0
H17 0.991 -0.201 1.668 1.016 -0.185 1.642 99.6 54.0 -13.3 1.8
H18 -1.228 -2.226 1.796 -1.253 -2.229 1.778 40.0 26.9 2.7 -0.6
H19 0.406 -2.614 1.509 0.447 -2.614 1.510 100.5 -61.0 -31.8 2.0

Sum of the work: 32.6 kJ/mol. Energy above the relaxed shape: 33.2 kJ/mol

CC#C[C@H]1C=C(OC)C1

atom x y z x0 y0 z0 Fx Fy Fz work
C1 -3.767 0.509 -0.868 -3.936 0.528 -0.769 -899.1 145.2 21.9 78.4
C2 -2.527 0.046 -0.927 -2.521 0.184 -0.876 933.5 -168.1 -166.5 -13.0
C3 -1.281 -0.170 -1.077 -1.352 -0.103 -0.968 -1713.7 325.9 139.2 79.3
C4 -0.086 -0.397 -1.016 0.064 -0.435 -1.064 1593.7 -472.2 -317.0 136.1
C5 1.038 0.360 -0.272 1.040 0.506 -0.365 -547.6 1553.4 -919.7 155.6
C6 1.532 -0.515 0.333 1.468 -0.468 0.454 572.3 -935.1 976.1 18.8
O7 2.357 -0.519 1.531 2.373 -0.580 1.433 -279.9 -388.0 -392.8 28.8
C8 3.069 0.577 1.638 3.054 0.639 1.695 -225.3 506.2 285.0 25.5
C9 0.692 -1.589 -0.200 0.575 -1.547 -0.075 -939.6 1130.9 1035.3 143.4
H10 -4.372 -0.242 -0.223 -4.458 -0.180 -0.127 60.3 121.7 -59.8 -1.7
H11 -4.581 0.514 -1.869 -4.413 0.512 -1.748 273.4 6.3 216.7 36.1
H12 -3.930 1.540 -0.360 -4.062 1.523 -0.347 49.2 -157.4 -85.9 -2.5
H13 0.251 -0.731 -2.192 0.326 -0.658 -2.099 -33.2 121.7 238.0 14.3
H14 1.242 1.594 -0.526 1.259 1.552 -0.507 -45.9 -344.8 135.4 8.1
H15 3.600 0.414 2.556 3.769 0.433 2.484 132.2 48.1 -14.7 12.2
H16 3.489 0.946 0.725 3.574 0.982 0.799 84.9 12.0 -11.5 3.4
H17 2.222 1.548 2.059 2.349 1.405 2.018 222.2 -202.0 -132.2 31.3
H18 1.008 -2.226 -0.643 1.075 -2.389 -0.553 689.8 -1303.8 -957.3 86.3
H19 -0.098 -1.966 0.482 -0.187 -1.904 0.614 72.8 0.1 10.3 -2.6

Sum of the work: 837.9 kJ/mol. Energy above the relaxed shape: 800.7 kJ/mol

O=C[C@H](/C=C\c1ccccc1)c1ccc(Cl)cc1

atom x y z x0 y0 z0 Fx Fy Fz work
O1 0.130 2.722 -2.798 0.056 2.693 -2.784 9.5 -288.1 39.5 4.1
C2 0.289 1.508 -2.532 0.287 1.537 -2.533 -66.8 545.4 214.0 7.9
C3 0.227 0.942 -1.146 0.131 0.899 -1.161 -489.2 -158.7 43.5 26.6
C4 -0.561 1.858 -0.164 -0.531 1.838 -0.199 70.3 -81.5 -27.8 2.4
C5 -1.528 1.574 0.725 -1.493 1.520 0.677 158.9 -424.3 -225.4 19.6
C6 -2.091 0.168 0.903 -2.070 0.188 0.921 333.2 204.3 -41.8 5.2
C7 -3.391 0.075 1.103 -3.451 0.067 1.105 -567.4 -38.0 86.7 17.3
C8 -4.070 -1.135 1.332 -4.036 -1.174 1.314 70.6 -283.1 49.1 6.3
C9 -3.228 -2.363 1.452 -3.246 -2.319 1.363 -396.7 420.3 -109.8 17.7
C10 -1.943 -2.151 1.159 -1.867 -2.209 1.215 368.6 -558.4 128.4 33.8
C11 -1.329 -0.991 0.921 -1.283 -0.965 0.998 176.1 275.3 11.8 8.1
C12 1.544 0.459 -0.754 1.517 0.443 -0.741 131.9 41.1 121.8 -1.3
C13 2.518 1.403 -0.280 2.464 1.370 -0.304 -473.2 -31.8 -188.6 15.6
C14 3.690 0.919 -0.018 3.745 0.967 0.050 621.1 412.6 321.4 37.9
C15 4.078 -0.372 -0.066 4.082 -0.378 -0.041 0.8 -342.1 -32.3 0.6
Cl16 5.637 -0.919 0.361 5.677 -0.886 0.398 93.7 34.0 29.3 3.0
C17 3.219 -1.393 -0.434 3.163 -1.318 -0.480 -406.9 622.9 -47.8 35.9
C18 1.861 -0.877 -0.771 1.883 -0.899 -0.831 135.7 -205.1 -69.3 5.8
H19 0.643 0.848 -3.204 0.673 0.853 -3.310 99.7 -223.0 -281.2 15.8
H20 -0.519 -0.005 -1.262 -0.483 0.004 -1.302 171.2 166.3 8.8 3.7
H21 -0.302 2.867 -0.268 -0.239 2.876 -0.281 36.2 139.1 -7.6 1.8
H22 -1.967 2.305 1.264 -1.935 2.332 1.245 -128.8 225.2 150.6 -0.5
H23 -4.046 0.956 1.144 -4.068 0.956 1.070 52.7 -12.1 -23.0 0.3
H24 -5.196 -1.290 1.444 -5.107 -1.250 1.442 169.4 77.1 -9.5 9.1
H25 -3.711 -3.285 1.583 -3.699 -3.286 1.528 -14.8 -104.9 34.4 -1.0
H26 -1.243 -3.103 1.332 -1.244 -3.090 1.279 -131.5 199.0 -64.2 3.1
H27 -0.238 -0.850 0.979 -0.208 -0.884 0.922 -57.3 -52.7 -40.4 1.2
H28 2.222 2.436 -0.227 2.201 2.417 -0.238 28.4 19.4 15.8 -0.6
H29 4.486 1.751 0.451 4.477 1.684 0.389 -175.2 -241.4 -137.4 13.1
H30 3.439 -2.355 -0.499 3.443 -2.359 -0.545 102.6 -382.0 -16.5 1.3
H31 1.094 -1.568 -1.204 1.159 -1.630 -1.169 76.8 45.1 67.7 2.3

Sum of the work: 295.9 kJ/mol. Energy above the relaxed shape: 302.6 kJ/mol